Bonds broken and formed (computed, isolated molecules, 298.15 K, bond dissociation enthalpies in kJ/mol, from a machine-learned potential, ±2 kJ/mol)

CN(CB(O)O)[N+](=O)[O-] + ClCl -> Cl + O=[N+]([O-])N(CCl)CB(O)O; broken H-C in CN(CB(O)O)[N+](=O)[O-] 387.4, Cl-Cl in ClCl 242.0; formed H-Cl in Cl 431.1, C-Cl in O=[N+]([O-])N(CCl)CB(O)O 320.7; ΔH 629.4 - 751.8 = -122.4 kJ/mol